**Calculated bond dissociation enthalpies of CP(C)C1CC(CS(N)(=O)=O)C1Cl (isolated molecules, 298.15 K, from a machine-learned potential, ±2 kJ/mol)**

| bond | radicals formed | bond dissociation enthalpy (kJ/mol) |
| --- | --- | --- |
| C-P | [CH3] + C[P]C1CC(CS(N)(=O)=O)C1Cl | 313.7 |
| C-P | C[P]C + NS(=O)(=O)CC1C[CH]C1Cl | 311.8 |
| C-C | CP(C)C1C[CH]C1Cl + [CH2]S(N)(=O)=O | 397.9 |
| C-S | [CH2]C1CC(P(C)C)C1Cl + N[S](=O)=O | 318.0 |
| N-S | CP(C)C1CC(C[S](=O)=O)C1Cl + [NH2] | 331.9 |
| C-Cl | CP(C)C1[CH]C(CS(N)(=O)=O)C1 + [Cl] | 364.2 |
| C-H | [CH2]P(C)C1CC(CS(N)(=O)=O)C1Cl + [H] | 415.3 |
| C-H | CP(C)[C]1CC(CS(N)(=O)=O)C1Cl + [H] | 401.7 |
| C-H | CP(C)C1[CH]C(CS(N)(=O)=O)C1Cl + [H] | 422.9 |
| C-H | CP(C)C1C[C](CS(N)(=O)=O)C1Cl + [H] | 402.6 |
| C-H | CP(C)C1CC([CH]S(N)(=O)=O)C1Cl + [H] | 419.2 |
| N-H | CP(C)C1CC(CS([NH])(=O)=O)C1Cl + [H] | 446.2 |
| C-H | CP(C)C1CC(CS(N)(=O)=O)[C]1Cl + [H] | 406.1 |